Effects of one substituent, computed (isolated molecules, 298.15 K, ±0.5 kcal/mol)

Bond dissociation enthalpy

substituent: molecule; product; bond dissociation enthalpy (kcal/mol)
carbamoyl: NC(=O)c1ccc(C(=O)O)cc1; NC(=O)c1[c]cc(C(=O)O)cc1 + [H]; 111.2
isopropyl: CC(C)c1ccc(C(=O)O)cc1; CC(C)c1[c]cc(C(=O)O)cc1 + [H]; 112.3
aminomethyl: NCc1ccc(C(=O)O)cc1; NCc1[c]cc(C(=O)O)cc1 + [H]; 112.9
methoxy: COc1ccc(C(=O)O)cc1; COc1[c]cc(C(=O)O)cc1 + [H]; 112.9
ethyl: CCc1ccc(C(=O)O)cc1; CCc1[c]cc(C(=O)O)cc1 + [H]; 112.9
H: O=C(O)c1ccccc1 (benzoic acid); O=C(O)c1c[c]ccc1 + [H]; 113.0
acetamido: CC(=O)Nc1ccc(C(=O)O)cc1; CC(=O)Nc1[c]cc(C(=O)O)cc1 + [H]; 113.4
methoxycarbonyl: COC(=O)c1ccc(C(=O)O)cc1; COC(=O)c1[c]cc(C(=O)O)cc1 + [H]; 114.1
ethynyl: C#Cc1ccc(C(=O)O)cc1; C#Cc1[c]cc(C(=O)O)cc1 + [H]; 114.3
bromo: O=C(O)c1ccc(Br)cc1; O=C(O)c1c[c]c(Br)cc1 + [H]; 114.4
chloro: O=C(O)c1ccc(Cl)cc1; O=C(O)c1c[c]c(Cl)cc1 + [H]; 114.8
cyano: N#Cc1ccc(C(=O)O)cc1; N#Cc1[c]cc(C(=O)O)cc1 + [H]; 114.9

acetamido: CC(=O)NCCC(Br)C(N)=O; CC(=O)NCC[C](Br)C(N)=O + [H]; 90.9
cyclobutyl: NC(=O)C(Br)CCC1CCC1; NC(=O)[C](Br)CCC1CCC1 + [H]; 91.1
4-cyanophenyl: N#Cc1ccc(CCC(Br)C(N)=O)cc1; N#Cc1ccc(CC[C](Br)C(N)=O)cc1 + [H]; 91.1
2-furyl: NC(=O)C(Br)CCc1ccco1; NC(=O)[C](Br)CCc1ccco1 + [H]; 91.1
phenyl: NC(=O)C(Br)CCc1ccccc1; NC(=O)[C](Br)CCc1ccccc1 + [H]; 91.4
H: CCC(Br)C(N)=O; CC[C](Br)C(N)=O + [H]; 91.4
formyl: NC(=O)C(Br)CCC=O; NC(=O)[C](Br)CCC=O + [H]; 91.9
dimethylamino: CN(C)CCC(Br)C(N)=O; CN(C)CC[C](Br)C(N)=O + [H]; 93.3

Deprotonation enthalpy

substituent: molecule; product; deprotonation enthalpy (kcal/mol)
nitro: CN(C[N+](=O)[O-])C(=O)CCc1ccccc1; CN([CH-][N+](=O)[O-])C(=O)CCc1ccccc1; 343.0
formyl: CN(CC=O)C(=O)CCc1ccccc1; CN([CH-]C=O)C(=O)CCc1ccccc1; 346.3
acetyl: CC(=O)CN(C)C(=O)CCc1ccccc1; CC(=O)[CH-]N(C)C(=O)CCc1ccccc1; 350.8
methoxycarbonyl: COC(=O)CN(C)C(=O)CCc1ccccc1; COC(=O)[CH-]N(C)C(=O)CCc1ccccc1; 354.9
cyano: CN(CC#N)C(=O)CCc1ccccc1; CN([CH-]C#N)C(=O)CCc1ccccc1; 355.7
carboxy: CN(CC(=O)O)C(=O)CCc1ccccc1; CN([CH-]C(=O)O)C(=O)CCc1ccccc1; 356.1
methylsulfonyl: CN(CS(C)(=O)=O)C(=O)CCc1ccccc1; CN([CH-]S(C)(=O)=O)C(=O)CCc1ccccc1; 356.8
carbamoyl: CN(CC(N)=O)C(=O)CCc1ccccc1; CN([CH-]C(N)=O)C(=O)CCc1ccccc1; 360.7